Relaxed molecules, calculated positions (Å). Atoms in the order of the SMILES, hydrogens last

# O=C(C/C=C\C[N+](=O)[O-])OO

atom x y z
O1 -0.710 -1.972 -0.061
C2 -1.422 -1.112 0.399
C3 -1.014 0.294 0.746
C4 -0.625 1.061 -0.492
C5 0.579 1.035 -1.063
C6 1.729 0.213 -0.568
N7 2.593 1.069 0.315
O8 2.248 1.174 1.483
O9 3.551 1.623 -0.195
O10 -2.722 -1.317 0.659
O11 -3.102 -2.660 0.318
H12 -1.835 0.790 1.257
H13 -0.172 0.225 1.435
H14 -1.396 1.676 -0.939
H15 0.763 1.646 -1.936
H16 2.367 -0.114 -1.382
H17 1.410 -0.630 0.034
H18 -2.244 -3.004 -0.013

# C#C/C=C\[C@H](CC=C)OC=C

atom x y z
C1 3.070 -0.194 -1.420
C2 2.409 -0.945 -0.742
C3 1.633 -1.847 0.044
C4 0.400 -1.566 0.487
C5 -0.306 -0.263 0.280
C6 -0.322 0.556 1.568
C7 -0.956 1.898 1.384
C8 -0.323 3.051 1.593
O9 -1.673 -0.489 -0.061
C10 -1.932 -0.900 -1.329
C11 -1.066 -1.123 -2.318
H12 3.647 0.471 -2.012
H13 2.084 -2.803 0.274
H14 -0.135 -2.306 1.071
H15 0.177 0.315 -0.511
H16 -0.864 -0.021 2.322
H17 0.707 0.671 1.911
H18 -1.987 1.902 1.049
H19 0.707 3.072 1.924
H20 -0.816 3.999 1.443
H21 -2.995 -1.029 -1.463
H22 0.003 -1.015 -2.220
H23 -1.460 -1.433 -3.272